**Reaction enthalpies from bond strengths, computed (gas phase, 298.15 K, bond dissociation enthalpies in kcal/mol, ±0.5 kcal/mol)**

CCOC(=O)c1cccc(Br)c1 + chlorine, ClCl -> chloromethane, CCl + O=C(OCCl)c1cccc(Br)c1
Broken: C-C in CCOC(=O)c1cccc(Br)c1 90.4, Cl-Cl in chlorine, ClCl 57.8
Formed: C-Cl in chloromethane, CCl 83.6, C-Cl in O=C(OCCl)c1cccc(Br)c1 82.1
ΔH = 148.2 - 165.7 = -17.5 kcal/mol

C=CC(OC=N)[N+](=O)[O-] + methane, C -> C=CC(C)[N+](=O)[O-] + N=CO
Broken: C-O in C=CC(OC=N)[N+](=O)[O-] 65.6, C-H in methane, C 104.7
Formed: C-C in C=CC(C)[N+](=O)[O-] 75.4, O-H in N=CO 102.4
ΔH = 170.3 - 177.8 = -7.5 kcal/mol

CS(=O)(=O)c1cc(C2CC2)[nH]n1 + chlorine, ClCl -> hydrogen chloride, Cl + CS(=O)(=O)c1n[nH]c(C2CC2)c1Cl
Broken: H-C in CS(=O)(=O)c1cc(C2CC2)[nH]n1 122.5, Cl-Cl in chlorine, ClCl 57.8
Formed: H-Cl in hydrogen chloride, Cl 103.0, C-Cl in CS(=O)(=O)c1n[nH]c(C2CC2)c1Cl 101.0
ΔH = 180.3 - 204.0 = -23.7 kcal/mol

C#CC=CC#CC + hydrogen fluoride, F -> CC#CC=CF + acetylene, C#C
Broken: C-C in C#CC=CC#CC 140.5, F-H in hydrogen fluoride, F 136.3
Formed: C-F in CC#CC=CF 125.3, C-H in acetylene, C#C 133.2
ΔH = 276.8 - 258.5 = 18.3 kcal/mol